**Tautomeric equilibria, calculated (isolated molecules, 298.15 K, ±2 kJ/mol)**

| tautomer A | tautomer B | ΔH (A to B) (kJ/mol) | ΔG (A to B) (kJ/mol) |
| --- | --- | --- | --- |
| C=CCN(C)C(=O)CC(=N)O | C=CCN(C)C(=O)CC(N)=O | -56 | -57 |
| C=CCN(C)C(O)=CC(N)=O | C=CCN(C)C(=O)CC(N)=O | -33 | -37 |
| C=CCN(C)C(=O)C=C(N)O | C=CCN(C)C(=O)CC(N)=O | -33 | -37 |
| C=CCN(C)C(O)=CC(=N)O | C=CCN(C)C(=O)CC(N)=O | -94 | -96 |
| OC=C(Cc1ccccc1)c1ccc(F)cc1 | O=CC(Cc1ccccc1)c1ccc(F)cc1 | -24 | -25 |
| N#CN(O)c1nn[nH]n1 | N#CN(O)c1nnn[nH]1 | 12 | 12 |
| C#CCN=C(O)OCC(F)(F)F | C#CCNC(=O)OCC(F)(F)F | -80 | -82 |